Distorted molecules: calculated positions (Å) and forces (meV/Å, ±9); atoms in the order of the SMILES, hydrogens last

## CC#C/C=C(\C)N(C)C

Energy above the relaxed shape: 2828 meV

atom x y z Fx Fy Fz
C1 4.070 0.763 1.285 2022 2907 -2295
C2 2.694 0.414 1.105 3929 659 581
C3 1.531 0.300 1.008 -2270 -1335 -36
C4 0.255 -0.236 0.820 3182 -1089 6158
C5 -0.391 0.126 -0.171 -7751 -598 -7838
C6 0.094 0.777 -1.399 -3980 -4539 -3403
N7 -1.785 -0.257 -0.344 -218 913 4589
C8 -2.449 -0.924 0.899 2835 680 -3014
C9 -2.403 -0.690 -1.553 -1930 584 823
H10 4.577 1.175 0.263 -1398 -879 2105
H11 4.206 1.609 1.984 -285 -314 -241
H12 4.783 0.043 1.591 112 -1282 408
H13 -0.153 -0.829 1.625 -55 17 -77
H14 -0.583 1.488 -1.745 -935 1531 -350
H15 0.956 1.107 -1.189 6516 3032 987
H16 0.237 0.060 -2.402 -393 1273 2887
H17 -3.435 -0.987 0.679 -3153 222 -640
H18 -2.327 -0.442 1.828 602 758 781
H19 -2.139 -1.936 0.907 727 -1202 540
H20 -2.154 -1.723 -1.627 330 -977 -1392
H21 -2.123 0.015 -2.338 -104 -804 -328
H22 -3.576 -0.701 -1.428 2218 441 -246

## C=C[C@@H](S/C=C\C(F)(F)F)C(C)(C)C

Energy above the relaxed shape: 1846 meV

atom x y z Fx Fy Fz
C1 -2.548 -0.846 -0.997 2181 3657 -454
C2 -1.597 0.127 -0.630 -2884 -3004 -337
C3 -0.521 -0.220 0.291 2317 -1355 -656
S4 1.108 0.172 -0.570 -185 413 451
C5 0.980 -0.911 -1.884 719 -274 -1070
C6 1.864 -1.077 -2.910 -4302 -3057 1279
C7 3.076 -0.482 -3.201 2758 4813 2584
F8 4.116 -1.247 -3.254 982 -1172 -113
F9 3.432 0.557 -2.189 -754 -2067 -1367
F10 3.018 0.226 -4.286 98 667 -1932
C11 -0.506 0.492 1.618 454 105 2296
C12 -1.775 0.103 2.301 -1374 208 2660
C13 -0.525 2.017 1.602 4453 -1339 -5535
C14 0.686 -0.015 2.504 -1938 1164 669
H15 -2.324 -1.865 -0.793 -306 -649 300
H16 -3.338 -0.530 -1.692 238 -528 445
H17 -1.673 1.155 -0.908 -264 452 -268
H18 -0.415 -1.351 0.468 -589 1562 -99
H19 0.074 -1.524 -1.887 348 186 -110
H20 1.607 -1.884 -3.618 135 542 307
H21 -2.650 0.528 1.837 -282 -107 -603
H22 -1.909 -0.973 2.406 -13 -83 -133
H23 -1.878 0.535 3.363 658 -622 -1346
H24 -0.465 2.501 2.471 -236 1430 3619
H25 0.464 2.383 1.008 -1730 -778 1400
H26 -1.222 2.403 0.930 -1803 606 -570
H27 1.611 0.288 2.145 1690 470 -895
H28 0.677 -1.062 2.631 -83 -1345 -169
H29 0.620 0.389 3.526 -283 105 -355